Reaction enthalpies from bond strengths, calculated (gas phase, 298.15 K, bond dissociation enthalpies in kJ/mol, from a machine-learned potential, ±2 kJ/mol):

C=CC1CCN(NC(C)=O)CC1 + hydrogen bromide, Br → C=CC1CCN(Br)CC1 + acetamide, CC(N)=O; broken N-N in C=CC1CCN(NC(C)=O)CC1 304, Br-H in hydrogen bromide, Br 365; formed N-Br in C=CC1CCN(Br)CC1 205, N-H in acetamide, CC(N)=O 467; ΔH 669 - 672 = -3 kJ/mol

C=CC1CCN(S(C)(=O)=O)CC1 + methane, C → propene, C=CC + CS(=O)(=O)N1CCCCC1; broken C-C in C=CC1CCN(S(C)(=O)=O)CC1 419, C-H in methane, C 438; formed C-C in propene, C=CC 423, C-H in CS(=O)(=O)N1CCCCC1 416; ΔH 857 - 839 = 18 kJ/mol